Electron affinities of radicals (calculated, gas phase, 298.15 K, machine-learned potential, ±1.8 kJ/mol)

| radical | anion | electron affinity (kJ/mol) |
| --- | --- | --- |
| N#C[C]1C=CCC1 | N#C[C-]1C=CCC1 | 125 |